# Bond lengths and angles (computed, isolated molecules, atoms numbered as in the SMILES, hydrogens last)

## CC[C@@]12CCO[C@@H]1[C@H](N)C[C@@H]2C

bond,length (Å)
C1-C2,1.524
C2-C3,1.531
C3-C4,1.542
C4-C5,1.516
C5-O6,1.418
O6-C7,1.427
C7-C8,1.539
C8-N9,1.452
C8-C10,1.525
C10-C11,1.525
C11-C12,1.519
C7-C3,1.558
C11-C3,1.547
C1-H13,1.089
C1-H14,1.089
C1-H15,1.090
C2-H16,1.094
C2-H17,1.094
C4-H18,1.090
C4-H19,1.089
C5-H20,1.096
C5-H21,1.087
C7-H22,1.095
C8-H23,1.094
N9-H24,1.013
N9-H25,1.012
C10-H26,1.089
C10-H27,1.095
C11-H28,1.094
C12-H29,1.090
C12-H30,1.089
C12-H31,1.091

angle,value (degrees)
C1-C2-C3,115.8
C2-C3-C4,109.5
C2-C3-C7,113.4
C2-C3-C11,113.7
C4-C3-C7,102.0
C4-C3-C11,113.1
C7-C3-C11,104.3
C3-C4-C5,102.7
C4-C5-O6,103.7
C5-O6-C7,106.8
O6-C7-C8,108.9
O6-C7-C3,107.3
C8-C7-C3,106.6
C7-C8-N9,116.6

## CC[C@@]12CCOC[C@]13CC[C@@H]3N(C(F)(F)F)C2

bond,length (Å)
C1-C2,1.525
C2-C3,1.543
C3-C4,1.524
C4-C5,1.530
C5-O6,1.422
O6-C7,1.424
C7-C8,1.512
C8-C9,1.565
C9-C10,1.548
C10-C11,1.536
C11-N12,1.475
N12-C13,1.379
C13-F14,1.365
C13-F15,1.336
C13-F16,1.337
N12-C17,1.477
C8-C3,1.531
C17-C3,1.531
C11-C8,1.541
C1-H18,1.090
C1-H19,1.090
C1-H20,1.089
C2-H21,1.088
C2-H22,1.092
C4-H23,1.091
C4-H24,1.092
C5-H25,1.096
C5-H26,1.088
C7-H27,1.089
C7-H28,1.093
C9-H29,1.087
C9-H30,1.088
C10-H31,1.090
C10-H32,1.086
C11-H33,1.090
C17-H34,1.088
C17-H35,1.091

angle,value (degrees)
C1-C2-C3,114.2
C2-C3-C4,112.5
C2-C3-C8,110.9
C2-C3-C17,107.6
C4-C3-C8,106.5
C4-C3-C17,117.8
C8-C3-C17,101.0
C3-C4-C5,108.7
C4-C5-O6,113.1
C5-O6-C7,113.7
O6-C7-C8,107.7
C7-C8-C9,108.6
C7-C8-C3,111.2
C7-C8-C11,123.3

## CC[C@@]12CCS[C@H](NCc3c[nH]cn3)[C@@H]1O2

bond,length (Å)
C1-C2,1.521
C2-C3,1.512
C3-C4,1.509
C4-C5,1.518
C5-S6,1.802
S6-C7,1.840
C7-N8,1.436
N8-C9,1.454
C9-C10,1.500
C10:C11,1.366
C11:N12,1.376
N12:C13,1.356
C13:N14,1.312
C7-C15,1.517
C15-O16,1.436
C15-C3,1.470
O16-C3,1.437
N14:C10,1.378
C1-H17,1.088
C1-H18,1.089
C1-H19,1.089
C2-H20,1.093
C2-H21,1.092
C4-H22,1.092
C4-H23,1.095
C5-H24,1.090
C5-H25,1.089
C7-H26,1.091
N8-H27,1.013
C9-H28,1.092
C9-H29,1.091
C11-H30,1.074
N12-H31,1.003
C13-H32,1.076
C15-H33,1.084

angle,value (degrees)
C1-C2-C3,115.5
C2-C3-C4,113.6
C2-C3-C15,120.8
C2-C3-O16,115.1
C4-C3-C15,121.8
C4-C3-O16,114.0
C15-C3-O16,59.2
C3-C4-C5,114.0
C4-C5-S6,110.5
C5-S6-C7,97.3
S6-C7-N8,118.3
S6-C7-C15,112.4
N8-C7-C15,106.8
C7-N8-C9,117.2

## CC[C@@]12CCc3[nH]ncc3[C@H]1[C@@H](C(F)F)[C@H](C(C)C)S2

bond,length (Å)
C1-C2,1.523
C2-C3,1.538
C3-C4,1.530
C4-C5,1.539
C5-C6,1.493
C6:N7,1.351
N7:N8,1.347
N8:C9,1.329
C9:C10,1.413
C10-C11,1.499
C11-C12,1.537
C12-C13,1.525
C13-F14,1.364
C13-F15,1.362
C12-C16,1.556
C16-C17,1.531
C17-C18,1.526
C17-C19,1.524
C16-S20,1.840
C11-C3,1.542
S20-C3,1.815
C10:C6,1.380
C1-H21,1.090
C1-H22,1.090
C1-H23,1.089
C2-H24,1.093
C2-H25,1.091
C4-H26,1.091
C4-H27,1.089
C5-H28,1.091
C5-H29,1.093
N7-H30,1.003
C9-H31,1.076
C11-H32,1.094
C12-H33,1.091
C13-H34,1.087
C16-H35,1.090
C17-H36,1.095
C18-H37,1.089
C18-H38,1.091
C18-H39,1.090
C19-H40,1.092
C19-H41,1.089
C19-H42,1.090

angle,value (degrees)
C1-C2-C3,114.0
C2-C3-C4,111.7
C2-C3-C11,113.8
C2-C3-S20,109.9
C4-C3-C11,108.0
C4-C3-S20,112.2
C11-C3-S20,100.8
C3-C4-C5,110.7
C4-C5-C6,109.5
C5-C6-N7,126.7
C5-C6-C10,127.0
N7-C6-C10,106.3
C6-N7-N8,113.1
N7-N8-C9,104.4

## CC[C@@]12CNCS[C@@H]1[C@@H]1CSCC[C@H]12

bond,length (Å)
C1-C2,1.526
C2-C3,1.532
C3-C4,1.528
C4-N5,1.454
N5-C6,1.435
C6-S7,1.827
S7-C8,1.813
C8-C9,1.558
C9-C10,1.513
C10-S11,1.837
S11-C12,1.819
C12-C13,1.539
C13-C14,1.521
C8-C3,1.574
C14-C9,1.528
C14-C3,1.554
C1-H15,1.089
C1-H16,1.088
C1-H17,1.089
C2-H18,1.092
C2-H19,1.095
C4-H20,1.093
C4-H21,1.092
N5-H22,1.012
C6-H23,1.088
C6-H24,1.090
C8-H25,1.088
C9-H26,1.091
C10-H27,1.088
C10-H28,1.089
C12-H29,1.089
C12-H30,1.089
C13-H31,1.090
C13-H32,1.093
C14-H33,1.093

angle,value (degrees)
C1-C2-C3,115.4
C2-C3-C4,109.1
C2-C3-C8,110.9
C2-C3-C14,112.2
C4-C3-C8,119.8
C4-C3-C14,116.5
C8-C3-C14,86.8
C3-C4-N5,117.3
C4-N5-C6,111.8
N5-C6-S7,114.7
C6-S7-C8,100.4
S7-C8-C9,111.7
S7-C8-C3,115.9
C9-C8-C3,87.0

## CC[C@@]12CNCS[C@@H]1[C@H]1CSCC[C@@H]12

bond,length (Å)
C1-C2,1.524
C2-C3,1.520
C3-C4,1.535
C4-N5,1.459
N5-C6,1.437
C6-S7,1.831
S7-C8,1.795
C8-C9,1.539
C9-C10,1.505
C10-S11,1.823
S11-C12,1.821
C12-C13,1.533
C13-C14,1.513
C8-C3,1.569
C14-C9,1.532
C14-C3,1.555
C1-H15,1.089
C1-H16,1.089
C1-H17,1.090
C2-H18,1.093
C2-H19,1.094
C4-H20,1.090
C4-H21,1.091
N5-H22,1.013
C6-H23,1.088
C6-H24,1.090
C8-H25,1.092
C9-H26,1.092
C10-H27,1.091
C10-H28,1.090
C12-H29,1.089
C12-H30,1.091
C13-H31,1.093
C13-H32,1.091
C14-H33,1.099

angle,value (degrees)
C1-C2-C3,113.8
C2-C3-C4,112.3
C2-C3-C8,115.4
C2-C3-C14,117.0
C4-C3-C8,112.2
C4-C3-C14,112.4
C8-C3-C14,85.0
C3-C4-N5,115.7
C4-N5-C6,112.3
N5-C6-S7,115.0
C6-S7-C8,98.1
S7-C8-C9,123.1
S7-C8-C3,120.3
C9-C8-C3,88.0